Torsional profiles, calculated (gas phase, the rest relaxed at each angle, atoms numbered as in the SMILES, hydrogens last, from a machine-learned potential, ±0.4 kJ/mol)

FC(F)(F)/C=C/S:

F1-C2-C5-C6 angle (degrees): relative energy (kJ/mol)
0: 0
30: 3
60: 8
90: 3
120: 0
150: 3
180: 8
210: 3
240: 0
270: 3
300: 8
330: 3

CS(=O)(=O)c1ccnc(O)c1:

C1-S2-C5-C6 angle (degrees): relative energy (kJ/mol)
0: 14
30: 11
60: 3
90: 0
120: 3
150: 9
180: 12
210: 9
240: 3
270: 0
300: 3
330: 11

C=C[C@@H]([SiH3])N=C=O:

C2-C3-N5-C6 angle (degrees): relative energy (kJ/mol)
0: 1
30: 2
60: 3
90: 3
120: 3
150: 2
180: 2
210: 3
240: 4
270: 3
300: 1
330: 0

c1coc(-c2c[nH]c3ccccc23)c1:

O3-C4-C5-C6 angle (degrees): relative energy (kJ/mol)
0: 0
30: 2
60: 9
90: 14
120: 9
150: 4
180: 4
210: 4
240: 9
270: 14
300: 9
330: 2

C[S@@](=O)CCl:

C1-S2-C4-Cl5 angle (degrees): relative energy (kJ/mol)
0: 19
30: 12
60: 1
90: 4
120: 15
150: 13
180: 8
210: 17
240: 25
270: 15
300: 4
330: 10